Conformers, computed (isolated molecules, atoms numbered as in the SMILES, hydrogens last, ±0.004 eV)

**O=C(Oc1nn[nH]n1)[C@@H]1NCCC[C@@H]1F**

conformer  shape                                                                                         energy above the lowest (eV)
1          O1-C2-O3-C4 -1°; C2-O3-C4-N5 -92°; O1-C2-C9-N10 15°; C2 on C9 equatorial; F15 on C14 axial    0.000
2          O1-C2-O3-C4 -2°; C2-O3-C4-N5 -93°; O1-C2-C9-N10 -165°; C2 on C9 equatorial; F15 on C14 axial  0.045
3          O1-C2-O3-C4 0°; C2-O3-C4-N5 -92°; O1-C2-C9-N10 -12°; C2 on C9 axial; F15 on C14 equatorial    0.093
4          O1-C2-O3-C4 156°; C2-O3-C4-N5 -43°; O1-C2-C9-N10 141°; C2 on C9 equatorial; F15 on C14 axial  0.124

**O=C(Oc1nn[nH]n1)[C@@H]1NCCC[C@H]1F**

conformer  shape                                                                                             energy above the lowest (eV)
1          O1-C2-O3-C4 1°; C2-O3-C4-N5 -92°; O1-C2-C9-N10 49°; C2 on C9 equatorial; F15 on C14 equatorial    0.000
2          O1-C2-O3-C4 -5°; C2-O3-C4-N5 -87°; O1-C2-C9-N10 140°; C2 on C9 axial; F15 on C14 axial            0.010
3          O1-C2-O3-C4 0°; C2-O3-C4-N5 92°; O1-C2-C9-N10 109°; C2 on C9 equatorial; F15 on C14 equatorial    0.012
4          O1-C2-O3-C4 -3°; C2-O3-C4-N5 -86°; O1-C2-C9-N10 -61°; C2 on C9 equatorial; F15 on C14 equatorial  0.040
5          O1-C2-O3-C4 164°; C2-O3-C4-N5 133°; O1-C2-C9-N10 136°; C2 on C9 axial; F15 on C14 axial           0.075

**O=C(Oc1nnc(/C=N/O)[nH]1)c1ccc2cccc(B(O)O)c2c1**

conformer  shape                                                                                                                           energy above the lowest (eV)
1          O1-C2-O3-C4 -2°; C2-O3-C4-N5 -174°; N6-C7-C8-N9 -180°; C8-N9-O10-H26 -180°; O1-C2-C12-C13 4°; hydrogen bond N11-H···O1 2.08 Å   0.000
2          O1-C2-O3-C4 0°; C2-O3-C4-N5 -180°; N6-C7-C8-N9 180°; C8-N9-O10-H26 -180°; O1-C2-C12-C13 -180°; hydrogen bond N11-H···O1 2.06 Å  0.075
3          O1-C2-O3-C4 -1°; C2-O3-C4-N5 -178°; N6-C7-C8-N9 -180°; C8-N9-O10-H26 0°; O1-C2-C12-C13 1°; hydrogen bond N11-H···O1 2.07 Å      0.248
4          O1-C2-O3-C4 -2°; C2-O3-C4-N5 -177°; N6-C7-C8-N9 8°; C8-N9-O10-H26 -180°; O1-C2-C12-C13 0°; hydrogen bond N11-H···O1 2.03 Å      0.296
5          O1-C2-O3-C4 -1°; C2-O3-C4-N5 -178°; N6-C7-C8-N9 -1°; C8-N9-O10-H26 180°; O1-C2-C12-C13 -179°; hydrogen bond N11-H···O1 2.03 Å   0.327

**O=C(Oc1nnc(/C=N\O)[nH]1)c1ccc2cccc(B(O)O)c2c1**

conformer  shape                                                                                                                                                        energy above the lowest (eV)
1          O1-C2-O3-C4 2°; C2-O3-C4-N5 178°; N6-C7-C8-N9 180°; C8-N9-O10-H26 -180°; O1-C2-C12-C13 0°; hydrogen bond N11-H···O1 2.09 Å                                   0.000
2          O1-C2-O3-C4 1°; C2-O3-C4-N5 178°; N6-C7-C8-N9 180°; C8-N9-O10-H26 -180°; O1-C2-C12-C13 0°; hydrogen bond N11-H···O1 2.09 Å                                   0.069
3          O1-C2-O3-C4 -1°; C2-O3-C4-N5 -179°; N6-C7-C8-N9 0°; C8-N9-O10-H26 0°; O1-C2-C12-C13 -178°; hydrogen bond O10-H···N6 1.79 Å; hydrogen bond N11-H···O1 2.01 Å  0.219
4          O1-C2-O3-C4 0°; C2-O3-C4-N5 179°; N6-C7-C8-N9 -2°; C8-N9-O10-H26 -180°; O1-C2-C12-C13 0°; hydrogen bond N11-H···O1 2.03 Å                                    0.395

**O=C(Oc1nnc2c(n1)CCCC2)[C@]1(CO)C[C@@H](/C=N\O)C1**

conformer  shape                                                                                                                            energy above the lowest (eV)
1          O1-C2-O3-C4 -2°; C2-O3-C4-N5 100°; O1-C2-C14-C15 -6°; C2-C14-C15-O16 64°; C14-C15-O16-H33 -67°; hydrogen bond O16-H···O1 2.16 Å  0.000
2          O1-C2-O3-C4 -2°; C2-O3-C4-N5 100°; O1-C2-C14-C15 3°; C2-C14-C15-O16 -64°; C14-C15-O16-H33 68°; hydrogen bond O16-H···O1 2.19 Å   0.000
3          O1-C2-O3-C4 1°; C2-O3-C4-N5 97°; O1-C2-C14-C15 8°; C2-C14-C15-O16 -64°; C14-C15-O16-H33 66°; hydrogen bond O16-H···O1 2.17 Å     0.008
4          O1-C2-O3-C4 2°; C2-O3-C4-N5 91°; O1-C2-C14-C15 4°; C2-C14-C15-O16 -64°; C14-C15-O16-H33 67°; hydrogen bond O16-H···O1 2.20 Å     0.010
5          O1-C2-O3-C4 -1°; C2-O3-C4-N5 -94°; O1-C2-C14-C15 7°; C2-C14-C15-O16 -63°; C14-C15-O16-H33 66°; hydrogen bond O16-H···O1 2.16 Å   0.022

**O=C(Oc1nnc2c(n1)CCCC2)[C@]1(CO)C[C@H](/C=N\O)C1**

conformer  shape                                                                                                                               energy above the lowest (eV)
1          O1-C2-O3-C4 -2°; C2-O3-C4-N5 99°; O1-C2-C14-C15 5°; C2-C14-C15-O16 -64°; C14-C15-O16-H33 67°; hydrogen bond O16-H···O1 2.18 Å       0.000
2          O1-C2-O3-C4 1°; C2-O3-C4-N5 91°; O1-C2-C14-C15 158°; C2-C14-C15-O16 -61°; C14-C15-O16-H33 74°                                       0.040
3          O1-C2-O3-C4 31°; C2-O3-C4-N5 -125°; O1-C2-C14-C15 -117°; C2-C14-C15-O16 54°; C14-C15-O16-H33 -74°; hydrogen bond O16-H···N9 2.25 Å  0.041
4          O1-C2-O3-C4 5°; C2-O3-C4-N5 83°; O1-C2-C14-C15 -75°; C2-C14-C15-O16 67°; C14-C15-O16-H33 -51°; hydrogen bond O16-H···O1 2.27 Å      0.071
5          O1-C2-O3-C4 12°; C2-O3-C4-N5 -104°; O1-C2-C14-C15 -87°; C2-C14-C15-O16 -67°; C14-C15-O16-H33 64°                                    0.078